# Computed bond dissociation enthalpies (gas phase, 298.15 K, some bonds left out, machine-learned potential, ±0.5 kcal/mol)

## C=CC(=O)CCC#N

bond	radicals formed	bond dissociation enthalpy (kcal/mol)
C-C	[CH]=C + N#CCC[C]=O	96.8
C-C	C=C[C]=O + [CH2]CC#N	85.0
C-C	[CH2]C(=O)C=C + [CH2]C#N	78.2
C-C	[CH2]CC(=O)C=C + [C]#N	121.1
C-H	[CH]=CC(=O)CCC#N + [H]	110.6
C-H	C=[C]C(=O)CCC#N + [H]	108.7
C-H	C=CC(=O)[CH]CC#N + [H]	94.4
C-H	C=CC(=O)C[CH]C#N + [H]	93.5

## C=CC=C(C=O)C(=O)C(=O)O

bond	radicals formed	bond dissociation enthalpy (kcal/mol)
C-C	[CH]=C + [CH]=C(C=O)C(=O)C(=O)O	118.3
C-C	C=CC=[C]C(=O)C(=O)O + [CH]=O	93.2
C-C	C=CC=[C]C=O + O=[C]C(=O)O	97.5
C-C	C=CC=C([C]=O)C=O + O=[C]O	78.1
C-O	C=CC=C(C=O)C(=O)[C]=O + [OH]	99.1
C-H	[CH]=CC=C(C=O)C(=O)C(=O)O + [H]	112.2
C-H	C=[C]C=C(C=O)C(=O)C(=O)O + [H]	97.9
C-H	C=C[C]=C(C=O)C(=O)C(=O)O + [H]	104.3
C-H	C=CC=C([C]=O)C(=O)C(=O)O + [H]	74.8

## CN(C)c1cccc2cc(S(C)(=O)=O)[nH]c12

bond	radicals formed	bond dissociation enthalpy (kcal/mol)
C-N	[CH3] + C[N]c1cccc2cc(S(C)(=O)=O)[nH]c12	65.7
C-N	C[N]C + CS(=O)(=O)c1cc2ccc[c]c2[nH]1	96.2
C-S	CN(C)c1cccc2c[c][nH]c12 + C[S](=O)=O	89.2
C-S	CN(C)c1cccc2cc([S](=O)=O)[nH]c12 + [CH3]	72.2
C-H	[CH2]N(C)c1cccc2cc(S(C)(=O)=O)[nH]c12 + [H]	92.7
C-H	CN(C)c1[c]ccc2cc(S(C)(=O)=O)[nH]c12 + [H]	112.9
C-H	CN(C)c1c[c]cc2cc(S(C)(=O)=O)[nH]c12 + [H]	112.8
C-H	CN(C)c1cc[c]c2cc(S(C)(=O)=O)[nH]c12 + [H]	114.1
C-H	CN(C)c1cccc2[c]c(S(C)(=O)=O)[nH]c12 + [H]	120.9
C-H	[CH2]S(=O)(=O)c1cc2cccc(N(C)C)c2[nH]1 + [H]	103.6
N-H	CN(C)c1cccc2c1[N]C(S(C)(=O)=O)=C2 + [H]	86.9

## CC#CC(O)COC

bond	radicals formed	bond dissociation enthalpy (kcal/mol)
C-C	[CH3] + [C]#CC(O)COC	126.0
C-C	[C]#CC + COC[CH]O	118.1
C-O	CC#C[CH]COC + [OH]	84.0
C-C	CC#C[CH]O + [CH2]OC	72.6
C-O	[CH2]C(O)C#CC + C[O]	87.8
C-O	CC#CC(O)C[O] + [CH3]	84.1
C-H	[CH2]C#CC(O)COC + [H]	91.2
C-H	CC#C[C](O)COC + [H]	83.8
O-H	CC#CC([O])COC + [H]	107.5
C-H	CC#CC(O)[CH]OC + [H]	96.9
C-H	[CH2]OCC(O)C#CC + [H]	96.9